Isomers (calculated, isolated molecules, 298.15 K, ±1.1 kJ/mol)

C7H12N2O3

isomer,relative enthalpy (kJ/mol)
CC(=O)NC/C=N\COC(C)=O,15.0
CC(=O)NC/C=N/COC(C)=O,0.0

C19H33NO2S

isomer,relative enthalpy (kJ/mol)
C1CCCC(CO[C@@H]2CC[C@@H]3[C@@H](NC2)[C@@H]2CCOCS[C@@H]32)CC1,0.0
C1CCCC(CO[C@@H]2CC[C@@H]3[C@H](NC2)[C@@H]2CCOCS[C@H]32)CC1,8.5
C1CCCC(CO[C@@H]2CC[C@@H]3[C@@H](NC2)[C@H]2CCOCS[C@H]23)CC1,7.2
C1CCCC(CO[C@@H]2CC[C@@H]3[C@H](NC2)[C@H]2CCOCS[C@@H]23)CC1,4.1

C8H15F3N2O2S

isomer,relative enthalpy (kJ/mol)
C[C@@H]1C[C@@H](N)[C@H](C(F)(F)F)[C@H](S(N)(=O)=O)C1,2.4
C[C@@H]1C[C@@H](N)[C@@H](C(F)(F)F)[C@H](S(N)(=O)=O)C1,0.0
C[C@@H]1C[C@@H](N)[C@H](C(F)(F)F)[C@@H](S(N)(=O)=O)C1,9.9
C[C@@H]1C[C@@H](N)[C@@H](C(F)(F)F)[C@@H](S(N)(=O)=O)C1,13.8

C11H13F

isomer,relative enthalpy (kJ/mol)
Cc1ccc(/C=C/CCF)cc1,0.0
Cc1ccc(/C=C\CCF)cc1,7.4

C17H19N

isomer,relative enthalpy (kJ/mol)
NCc1cccc(/C=C/CCc2ccccc2)c1,2.7
NCc1cccc(/C=C\CCc2ccccc2)c1,0.0

C13H12FNO

isomer,relative enthalpy (kJ/mol)
C=C[C@@H](OC/C=C\F)c1ccc(C#N)cc1,0.0
C=C[C@@H](OC/C=C/F)c1ccc(C#N)cc1,3.7